Vibrations (computed, gas phase, harmonic)

O=C(/C=C\O)CO, C4H6O3:

Harmonic vibrations (cm^-1): 90, 123, 196, 332, 354, 404, 424, 577, 592, 778, 779, 886, 952, 1009, 1036, 1095, 1122, 1185, 1260, 1284, 1321, 1416, 1451, 1492, 1506, 1642, 1700, 3012, 3043, 3194, 3228, 3366, 3727
Zero-point energy: 267 kJ/mol
Entropy at 298.15 K (vibrations below 60 cm^-1 counted as 60): 345.2 J/(mol K)
Rotational constants (GHz): 7.672, 1.545, 1.296

COCC#CCS, C5H8OS:

Harmonic vibrations (cm^-1): 8, 55, 117, 151, 186, 226, 284, 325, 386, 433, 574, 696, 795, 797, 945, 1012, 1030, 1146, 1167, 1187, 1220, 1224, 1282, 1318, 1394, 1474, 1478, 1493, 1500, 1518, 2310, 2710, 3001, 3003, 3068, 3074, 3107, 3123, 3150
Zero-point energy: 311 kJ/mol
Entropy at 298.15 K (vibrations below 60 cm^-1 counted as 60): 396.2 J/(mol K)
Rotational constants (GHz): 4.423, 0.876, 0.754